Electron affinities of radicals, calculated (gas phase, 298.15 K, machine-learned potential, ±0.5 kcal/mol)

| radical | anion | electron affinity (kcal/mol) |
| --- | --- | --- |
| Cc1nnn(B([O])O)n1 | Cc1nnn(B([O-])O)n1 | 92.4 |